## Calculated electron affinities of radicals (gas phase, 298.15 K, ±0.6 kcal/mol)

radical: anion, electron affinity (kcal/mol)
- [CH2]S(=O)(=O)CC(=O)c1cccc(C#N)c1: [CH2-]S(=O)(=O)CC(=O)c1cccc(C#N)c1, 66.0
- CS(=O)(=O)[CH]C(=O)c1cccc(C#N)c1: CS(=O)(=O)[CH-]C(=O)c1cccc(C#N)c1, 85.1